# Reaction thermochemistry (computed, isolated molecules, 298.15 K, from a machine-learned potential, ±3 kJ/mol)

{"reaction": "CSC1CC(C(=O)O)CCC1=O + methylamine (CN) → CNC(=O)C1CCC(=O)C(SC)C1 + water (O)", "reaction_enthalpy_kj_per_mol": -29, "gibbs_energy_of_reaction_kj_per_mol": -27}
{"reaction": "CSC1CC(C(=O)O)CCC1=O + methanol (CO) → COC1(O)CCC(C(=O)O)CC1SC", "reaction_enthalpy_kj_per_mol": -50, "gibbs_energy_of_reaction_kj_per_mol": 8}
{"reaction": "CSC1CC(C(=O)O)CCC1=O + hydroxylamine (NO) → CSC1CC(C(=O)O)CCC1=NO + water (O)", "reaction_enthalpy_kj_per_mol": -48, "gibbs_energy_of_reaction_kj_per_mol": -41}
{"reaction": "CSC1CC(C(=O)O)CCC1=O + hydrogen ([H][H]) → CSC1CC(C(=O)O)CCC1O", "reaction_enthalpy_kj_per_mol": -71, "gibbs_energy_of_reaction_kj_per_mol": -32}